Calculated reaction enthalpies from bond strengths (gas phase, 298.15 K, bond dissociation enthalpies in kJ/mol, ±2 kJ/mol):

CC(=O)CC=CC(=O)CC1CC1 + Cl → CC(=O)CC=CC(=O)C(Cl)C1CC1 + [H][H]; broken C-H in CC(=O)CC=CC(=O)CC1CC1 368.2, Cl-H in Cl 431.1; formed C-Cl in CC(=O)CC=CC(=O)C(Cl)C1CC1 296.3, H-H in [H][H] 435.4; ΔH 799.3 - 731.7 = 67.6 kJ/mol